# Computed conformers (gas phase, atoms numbered as in the SMILES, hydrogens last, ±0.4 kJ/mol)

## CO[C@H]1CC[C@H]2C[C@](C#N)(/C=C(/[C@@H]3CCNC3)P(C)C)C[C@H]2[C@H]1F

conformer: shape, ΔE (kJ/mol)
1: C1-O2-C3-C4 158°; C7-C8-C11-C12 176°; C11-C12-C13-C14 114°; C11-C12-P18-C19 -106°; O2 on C3 axial; C7 on C6 equatorial; C21 on C22 axial; F24 on C23 equatorial, 0.0
2: C1-O2-C3-C4 69°; C7-C8-C11-C12 -67°; C11-C12-C13-C14 50°; C11-C12-P18-C19 -124°; O2 on C3 axial; C7 on C6 equatorial; C21 on C22 axial; F24 on C23 equatorial, 4.3
3: C1-O2-C3-C4 162°; C7-C8-C11-C12 175°; C11-C12-C13-C14 113°; C11-C12-P18-C19 153°, 6.8
4: C1-O2-C3-C4 154°; C7-C8-C11-C12 -60°; C11-C12-C13-C14 6°; C11-C12-P18-C19 -147°; O2 on C3 axial; C7 on C6 equatorial; C21 on C22 axial; F24 on C23 equatorial, 8.9
5: C1-O2-C3-C4 71°; C7-C8-C11-C12 -179°; C11-C12-C13-C14 -137°; C11-C12-P18-C19 -146°; O2 on C3 axial; C7 on C6 equatorial; C21 on C22 axial; F24 on C23 equatorial, 13.8

## FCC/N=C\C(F)F

1: F1-C2-C3-N4 69°; C2-C3-N4-C5 -101°; N4-C5-C6-F7 170°, 0.0
2: F1-C2-C3-N4 -174°; C2-C3-N4-C5 -108°; N4-C5-C6-F7 65°, 7.1
3: F1-C2-C3-N4 -179°; C2-C3-N4-C5 -180°; N4-C5-C6-F7 122°, 8.8
4: F1-C2-C3-N4 70°; C2-C3-N4-C5 -135°; N4-C5-C6-F7 -55°, 11.4
5: F1-C2-C3-N4 -171°; C2-C3-N4-C5 -110°; N4-C5-C6-F7 -65°, 13.6